**Computed heats of reaction (gas phase, 298.15 K, from a machine-learned potential, ±2 kJ/mol)**

reaction: reaction enthalpy (kJ/mol); ΔG (kJ/mol)
CS(=O)(=O)CBr + N ⇌ CS(=O)(=O)CN + Br: -4.1; -2.2
CS(=O)(=O)CBr + ClCl ⇌ CS(=O)(=O)C(Cl)Br + Cl: -94.4; -91.8
CS(=O)(=O)CC(F)(F)F + C ⇌ CC(F)(F)F + CS(C)(=O)=O: -25.3; -30.6
CS(=O)(=O)CC(F)(F)F + ClCl ⇌ CS(=O)(=O)C(Cl)C(F)(F)F + Cl: -86.9; -84.0
CS(=O)(=O)CC(F)F + C ⇌ CC(F)F + CS(C)(=O)=O: -5.2; -12.6
CS(=O)(=O)CC(F)F + ClCl ⇌ CS(=O)(=O)CC(F)(F)Cl + Cl: -107.6; -103.7
CS(=O)(=O)CC1CC1 + C ⇌ CC1CC1 + CS(C)(=O)=O: 16.2; 9.0
CS(=O)(=O)CC1CC1 + ClCl ⇌ CS(=O)(=O)CC1CC1Cl + Cl: -116.7; -113.1
CS(=O)(=O)CCl + ClCl ⇌ CS(=O)(=O)C(Cl)Cl + Cl: -96.6; -94.2
CS(=O)(=O)CCl + O ⇌ CS(=O)(=O)CO + Cl: 3.9; 6.7
CS(=O)(=O)COC(F)(F)F + ClCl ⇌ O=S(=O)(CCl)COC(F)(F)F + Cl: -94.3; -90.4
CS(=O)(=O)COC(F)(F)F + ClCl ⇌ CS(=O)(=O)C(Cl)OC(F)(F)F + Cl: -106.6; -103.5
CS(=O)(=O)CS(C)(=O)=O + ClCl ⇌ CS(=O)(=O)CS(=O)(=O)CCl + Cl: -94.2; -93.0
CS(=O)(=O)CS(C)(=O)=O + ClCl ⇌ CS(=O)(=O)C(Cl)S(C)(=O)=O + Cl: -84.6; -84.0
CS(=O)(=O)C[SiH3] + ClCl ⇌ CS(=O)(=O)C([SiH3])Cl + Cl: -97.7; -94.8
CS(=O)(=O)C[SiH3] + ClCl ⇌ O=S(=O)(C[SiH3])CCl + Cl: -97.2; -95.2